Effects of one substituent (computed, gas phase, 298.15 K, ±0.02 eV):

Deprotonation enthalpy:

substituent: molecule, product, deprotonation enthalpy (eV)
methoxycarbonyl: COC(=O)N1CCOC(C(=O)O)C1, COC(=O)N1CCO[C-](C(=O)O)C1, 15.722
cyano: N#CN1CCOC(C(=O)O)C1, N#CN1CCO[C-](C(=O)O)C1, 15.409
methylsulfonyl: CS(=O)(=O)N1CCOC(C(=O)O)C1, CS(=O)(=O)N1CCO[C-](C(=O)O)C1, 15.261
nitro: O=C(O)C1CN([N+](=O)[O-])CCO1, O=C(O)[C-]1CN([N+](=O)[O-])CCO1, 15.372
acetyl: CC(=O)N1CCOC(C(=O)O)C1, CC(=O)N1CCO[C-](C(=O)O)C1, 15.534
aminomethyl: NCN1CCOC(C(=O)O)C1, NCN1CCO[C-](C(=O)O)C1, 15.883
methyl: CN1CCOC(C(=O)O)C1, CN1CCO[C-](C(=O)O)C1, 15.994
carboxy: O=C(O)C1CN(C(=O)O)CCO1, O=C(O)[C-]1CN(C(=O)O)CCO1, 15.665
H: O=C(O)C1CNCCO1, O=C(O)[C-]1CNCCO1, 15.906
amino: NN1CCOC(C(=O)O)C1, NN1CCO[C-](C(=O)O)C1, 15.784
fluoro: O=C(O)C1CN(F)CCO1, O=C(O)[C-]1CN(F)CCO1, 15.612
mercapto: O=C(O)C1CN(S)CCO1, O=C(O)[C-]1CN(S)CCO1, 15.711
phenyl: O=C(O)C1CN(c2ccccc2)CCO1, O=C(O)[C-]1CN(c2ccccc2)CCO1, 15.768
acetoxy: CC(=O)ON1CCOC(C(=O)O)C1, CC(=O)ON1CCO[C-](C(=O)O)C1, 15.526
tert-butyl: CC(C)(C)N1CCOC(C(=O)O)C1, CC(C)(C)N1CCO[C-](C(=O)O)C1, 16.028
benzyl: O=C(O)C1CN(Cc2ccccc2)CCO1, O=C(O)[C-]1CN(Cc2ccccc2)CCO1, 15.908
acetamido: CC(=O)NN1CCOC(C(=O)O)C1, CC(=O)NN1CCO[C-](C(=O)O)C1, 15.535
methylthio: CSN1CCOC(C(=O)O)C1, CSN1CCO[C-](C(=O)O)C1, 15.838
chloro: O=C(O)C1CN(Cl)CCO1, O=C(O)[C-]1CN(Cl)CCO1, 15.555
ethyl: CCN1CCOC(C(=O)O)C1, CCN1CCO[C-](C(=O)O)C1, 15.982
ethynyl: C#CN1CCOC(C(=O)O)C1, C#CN1CCO[C-](C(=O)O)C1, 15.700
carbamoyl: NC(=O)N1CCOC(C(=O)O)C1, NC(=O)N1CCO[C-](C(=O)O)C1, 15.347
trifluoromethyl: O=C(O)C1CN(C(F)(F)F)CCO1, O=C(O)[C-]1CN(C(F)(F)F)CCO1, 15.629
methoxy: CON1CCOC(C(=O)O)C1, CON1CCO[C-](C(=O)O)C1, 15.821
formyl: O=CN1CCOC(C(=O)O)C1, O=CN1CCO[C-](C(=O)O)C1, 15.543
vinyl: C=CN1CCOC(C(=O)O)C1, C=CN1CCO[C-](C(=O)O)C1, 15.795
hydroxymethyl: O=C(O)C1CN(CO)CCO1, O=C(O)[C-]1CN(CO)CCO1, 15.873
isopropyl: CC(C)N1CCOC(C(=O)O)C1, CC(C)N1CCO[C-](C(=O)O)C1, 16.011
cyclopropyl: O=C(O)C1CN(C2CC2)CCO1, O=C(O)[C-]1CN(C2CC2)CCO1, 15.974
hydroxy: O=C(O)C1CN(O)CCO1, O=C(O)[C-]1CN(O)CCO1, 15.671
dimethylamino: CN(C)N1CCOC(C(=O)O)C1, CN(C)N1CCO[C-](C(=O)O)C1, 15.969

Imine formation with methylamine with CN:

substituent: molecule, product, reaction enthalpy (eV)
nitroamino: CN(C)CC(=O)CN[N+](=O)[O-], CN=C(CN[N+](=O)[O-])CN(C)C + O, -0.100
carbamoyl: CN(C)CC(=O)CC(N)=O, CN=C(CC(N)=O)CN(C)C + O, -0.120
vinyl: C=CCC(=O)CN(C)C, C=CCC(CN(C)C)=NC + O, -0.045
hydroxy: CN(C)CC(=O)CO, CN=C(CO)CN(C)C + O, -0.061
amino: CN(C)CC(=O)CN, CN=C(CN)CN(C)C + O, 0.002
mercapto: CN(C)CC(=O)CS, CN=C(CS)CN(C)C + O, -0.058
methyl: CCC(=O)CN(C)C, CCC(CN(C)C)=NC + O, 0.010
acetamido: CC(=O)NCC(=O)CN(C)C, CN=C(CNC(C)=O)CN(C)C + O, -0.055
ethynyl: C#CCC(=O)CN(C)C, C#CCC(CN(C)C)=NC + O, -0.061
bromo: CN(C)CC(=O)CBr, CN=C(CBr)CN(C)C + O, -0.105
isopropyl: CC(C)CC(=O)CN(C)C, CN=C(CC(C)C)CN(C)C + O, -0.026
methylthio: CSCC(=O)CN(C)C, CN=C(CSC)CN(C)C + O, -0.022
carboxy: CN(C)CC(=O)CC(=O)O, CN=C(CC(=O)O)CN(C)C + O, -0.079
H: CC(=O)CN(C)C, CN=C(C)CN(C)C + O, -0.045
methylsulfonyl: CN(C)CC(=O)CS(C)(=O)=O, CN=C(CN(C)C)CS(C)(=O)=O + O, -0.097
benzyl: CN(C)CC(=O)CCc1ccccc1, CN=C(CCc1ccccc1)CN(C)C + O, 0.038
hydroxymethyl: CN(C)CC(=O)CCO, CN=C(CCO)CN(C)C + O, -0.088
dimethylamino: CN(C)CC(=O)CN(C)C, CN=C(CN(C)C)CN(C)C + O, -0.048
fluoro: CN(C)CC(=O)CF, CN=C(CF)CN(C)C + O, -0.090
aminomethyl: CN(C)CC(=O)CCN, CN=C(CCN)CN(C)C + O, -0.010
nitrosooxy: CN(C)CC(=O)CON=O, CN=C(CON=O)CN(C)C + O, -0.012
cyclopropyl: CN(C)CC(=O)CC1CC1, CN=C(CC1CC1)CN(C)C + O, -0.032
diazomethyl: CN(C)CC(=O)CC=[N+]=[N-], CN=C(CC=[N+]=[N-])CN(C)C + O, -0.014
nitro: CN(C)CC(=O)C[N+](=O)[O-], CN=C(CN(C)C)C[N+](=O)[O-] + O, -0.117
tert-butyl: CN(C)CC(=O)CC(C)(C)C, CN=C(CN(C)C)CC(C)(C)C + O, 0.031
phenyl: CN(C)CC(=O)Cc1ccccc1, CN=C(Cc1ccccc1)CN(C)C + O, -0.025
methoxycarbonyl: COC(=O)CC(=O)CN(C)C, CN=C(CC(=O)OC)CN(C)C + O, -0.040
cyano: CN(C)CC(=O)CC#N, CN=C(CC#N)CN(C)C + O, -0.070
trifluoromethyl: CN(C)CC(=O)CC(F)(F)F, CN=C(CN(C)C)CC(F)(F)F + O, -0.107
acetoxy: CC(=O)OCC(=O)CN(C)C, CN=C(COC(C)=O)CN(C)C + O, -0.011
chloro: CN(C)CC(=O)CCl, CN=C(CCl)CN(C)C + O, -0.092
methoxy: COCC(=O)CN(C)C, CN=C(COC)CN(C)C + O, -0.050
ethyl: CCCC(=O)CN(C)C, CCCC(CN(C)C)=NC + O, -0.009

Proton affinity:

substituent: molecule, product, proton affinity (eV)
ethyl: CCCOC(=O)NCBr, CCC[OH+]C(=O)NCBr, 7.695
hydroxymethyl: O=C(NCBr)OCCO, O=C(NCBr)[OH+]CCO, 7.867
fluoro: O=C(NCBr)OCF, O=C(NCBr)[OH+]CF, 7.318
formyl: O=CCOC(=O)NCBr, O=CC[OH+]C(=O)NCBr, 7.800
cyclopropyl: O=C(NCBr)OCC1CC1, O=C(NCBr)[OH+]CC1CC1, 7.851
H: COC(=O)NCBr, C[OH+]C(=O)NCBr, 7.474
isopropyl: CC(C)COC(=O)NCBr, CC(C)C[OH+]C(=O)NCBr, 7.745
tert-butyl: CC(C)(C)COC(=O)NCBr, CC(C)(C)C[OH+]C(=O)NCBr, 7.780
carboxy: O=C(O)COC(=O)NCBr, O=C(O)C[OH+]C(=O)NCBr, 7.767
mercapto: O=C(NCBr)OCS, O=C(NCBr)[OH+]CS, 7.702
methyl: CCOC(=O)NCBr, CC[OH+]C(=O)NCBr, 7.622
ethynyl: C#CCOC(=O)NCBr, C#CC[OH+]C(=O)NCBr, 7.523
methylthio: CSCOC(=O)NCBr, CSC[OH+]C(=O)NCBr, 7.879
benzyl: O=C(NCBr)OCCc1ccccc1, O=C(NCBr)[OH+]CCc1ccccc1, 7.993
chloro: O=C(NCBr)OCCl, O=C(NCBr)[OH+]CCl, 7.457
phenyl: O=C(NCBr)OCc1ccccc1, O=C(NCBr)[OH+]Cc1ccccc1, 7.906
bromo: O=C(NCBr)OCBr, O=C(NCBr)[OH+]CBr, 7.241
vinyl: C=CCOC(=O)NCBr, C=CC[OH+]C(=O)NCBr, 7.751